## Calculated bond lengths and angles (gas phase, atoms numbered as in the SMILES, hydrogens last)

### O/N=C\CCc1ccccc1Oc1nccc2cnccc12

bond: length (Å)
O1-N2: 1.406
N2=C3: 1.276
C3-C4: 1.497
C4-C5: 1.538
C5-C6: 1.503
C6:C7: 1.396
C7:C8: 1.389
C8:C9: 1.391
C9:C10: 1.389
C10:C11: 1.386
C11-O12: 1.393
O12-C13: 1.352
C13:N14: 1.297
N14:C15: 1.367
C15:C16: 1.364
C16:C17: 1.418
C17:C18: 1.417
C18:N19: 1.313
N19:C20: 1.359
C20:C21: 1.373
C21:C22: 1.408
C11:C6: 1.392
C22:C13: 1.430
C22:C17: 1.404

angle: value (degrees)
O1-N2-C3: 110.9
N2-C3-C4: 125.9
C3-C4-C5: 112.8
C4-C5-C6: 112.8
C5-C6-C7: 120.6
C5-C6-C11: 122.3
C7-C6-C11: 117.1
C6-C7-C8: 121.6
C7-C8-C9: 119.9
C8-C9-C10: 119.7
C9-C10-C11: 119.4
C10-C11-O12: 117.8
C10-C11-C6: 122.4
O12-C11-C6: 119.7

### O/N=C\CO[C@H]1CCc2nn[nH]c21

bond: length (Å)
O1-N2: 1.413
N2=C3: 1.275
C3-C4: 1.502
C4-O5: 1.415
O5-C6: 1.428
C6-C7: 1.548
C7-C8: 1.557
C8-C9: 1.494
C9:N10: 1.356
N10:N11: 1.311
N11:N12: 1.350
N12:C13: 1.345
C13-C6: 1.491
C13:C9: 1.360

angle: value (degrees)
O1-N2-C3: 112.4
N2-C3-C4: 128.7
C3-C4-O5: 111.1
C4-O5-C6: 113.2
O5-C6-C7: 108.3
O5-C6-C13: 113.1
C7-C6-C13: 100.3
C6-C7-C8: 108.6
C7-C8-C9: 100.9
C8-C9-N10: 138.3
C8-C9-C13: 112.1
N10-C9-C13: 109.6
C9-N10-N11: 107.6
N10-N11-N12: 108.1

### O/N=C/COCc1nn[nH]n1

bond: length (Å)
O1-N2: 1.399
N2=C3: 1.273
C3-C4: 1.494
C4-O5: 1.424
O5-C6: 1.417
C6-C7: 1.491
C7:N8: 1.356
N8:N9: 1.308
N9:N10: 1.318
N10:N11: 1.321
N11:C7: 1.328

angle: value (degrees)
O1-N2-C3: 110.9
N2-C3-C4: 118.8
C3-C4-O5: 110.6
C4-O5-C6: 113.1
O5-C6-C7: 111.7
C6-C7-N8: 124.4
C6-C7-N11: 123.5
N8-C7-N11: 112.1
C7-N8-N9: 106.5
N8-N9-N10: 105.5
N9-N10-N11: 115.0
N10-N11-C7: 101.0

### O/N=C\COCc1nn[nH]n1

bond: length (Å)
O1-N2: 1.406
N2=C3: 1.274
C3-C4: 1.492
C4-O5: 1.416
O5-C6: 1.412
C6-C7: 1.492
C7:N8: 1.356
N8:N9: 1.307
N9:N10: 1.319
N10:N11: 1.320
N11:C7: 1.328

angle: value (degrees)
O1-N2-C3: 109.9
N2-C3-C4: 125.1
C3-C4-O5: 107.0
C4-O5-C6: 112.8
O5-C6-C7: 112.5
C6-C7-N8: 124.2
C6-C7-N11: 123.7
N8-C7-N11: 112.1
C7-N8-N9: 106.5
N8-N9-N10: 105.4
N9-N10-N11: 115.0
N10-N11-C7: 101.0

### O/N=C/CO/N=C/[C@]1(CCC[C@H]2CCCC[C@@]2(O)F)CCNN1

bond: length (Å)
O1-N2: 1.397
N2=C3: 1.273
C3-C4: 1.488
C4-O5: 1.424
O5-N6: 1.402
N6=C7: 1.272
C7-C8: 1.504
C8-C9: 1.524
C9-C10: 1.522
C10-C11: 1.524
C11-C12: 1.536
C12-C13: 1.534
C13-C14: 1.525
C14-C15: 1.525
C15-C16: 1.525
C16-C17: 1.513
C17-O18: 1.386
C17-F19: 1.400
C8-C20: 1.532
C20-C21: 1.538
C21-N22: 1.482
N22-N23: 1.431
N23-C8: 1.477
C17-C12: 1.529

angle: value (degrees)
O1-N2-C3: 110.8
N2-C3-C4: 118.3
C3-C4-O5: 106.8
C4-O5-N6: 108.0
O5-N6-C7: 110.7
N6-C7-C8: 121.4
C7-C8-C9: 109.8
C7-C8-C20: 112.9
C7-C8-N23: 105.0
C9-C8-C20: 114.3
C9-C8-N23: 109.9
C20-C8-N23: 104.4
C8-C9-C10: 113.5
C9-C10-C11: 111.9

### O/N=C/CO/N=C/[C@]1(CCC[C@@H]2CCCC[C@]2(O)F)CCNN1

bond: length (Å)
O1-N2: 1.403
N2=C3: 1.270
C3-C4: 1.497
C4-O5: 1.404
O5-N6: 1.414
N6=C7: 1.272
C7-C8: 1.508
C8-C9: 1.529
C9-C10: 1.527
C10-C11: 1.528
C11-C12: 1.534
C12-C13: 1.531
C13-C14: 1.523
C14-C15: 1.523
C15-C16: 1.522
C16-C17: 1.522
C17-O18: 1.373
C17-F19: 1.407
C8-C20: 1.531
C20-C21: 1.534
C21-N22: 1.486
N22-N23: 1.435
N23-C8: 1.472
C17-C12: 1.528

angle: value (degrees)
O1-N2-C3: 110.3
N2-C3-C4: 122.5
C3-C4-O5: 114.8
C4-O5-N6: 108.7
O5-N6-C7: 109.7
N6-C7-C8: 121.4
C7-C8-C9: 110.1
C7-C8-C20: 112.0
C7-C8-N23: 106.1
C9-C8-C20: 113.1
C9-C8-N23: 111.4
C20-C8-N23: 103.9
C8-C9-C10: 115.1
C9-C10-C11: 113.7